# Bonds broken and formed, calculated (isolated molecules, 298.15 K, bond dissociation enthalpies in kJ/mol, machine-learned potential, ±2 kJ/mol)

O=C(O)N(Br)c1ccc([N+](=O)[O-])cc1 + methane, C -> CN(Br)C(=O)O + nitrobenzene, O=[N+]([O-])c1ccccc1; broken N-C in O=C(O)N(Br)c1ccc([N+](=O)[O-])cc1 395.6, C-H in methane, C 438.0; formed N-C in CN(Br)C(=O)O 344.8, C-H in nitrobenzene, O=[N+]([O-])c1ccccc1 474.3; ΔH 833.6 - 819.1 = 14.5 kJ/mol

OB(O)n1ncnn1 + hydrogen peroxide, OO -> OB(O)n1nnc(O)n1 + water, O; broken C-H in OB(O)n1ncnn1 504.6, O-O in hydrogen peroxide, OO 209.5; formed C-O in OB(O)n1nnc(O)n1 505.4, H-O in water, O 496.4; ΔH 714.1 - 1001.8 = -287.7 kJ/mol